Computed geometry (gas phase, Å, at the energy minimum)

CC(C)(C)c1ccc(Cl)c(C(C)(C)CN)c1, C14H22ClN

Rotational constants (GHz): 0.717, 0.318, 0.265

38
C14H22ClN
H 2.113 2.778 2.451
H 0.132 -0.027 -3.524
C 2.547 -0.708 0.294
H -0.618 3.856 1.647
H -1.014 0.587 -0.099
H -1.439 2.119 3.267
C 0.407 -0.792 -0.875
C -0.555 -1.333 -1.936
C 0.790 0.774 1.005
C -0.801 -2.848 -1.734
H -1.562 -3.148 -2.459
C 1.727 -1.240 -0.691
H -0.743 0.493 3.272
H -2.099 -2.816 -0.148
C -1.015 1.336 2.636
C -0.007 0.214 0.003
H 1.534 1.558 3.595
C -0.201 3.065 1.022
C 1.225 2.361 2.925
H 2.755 0.684 1.891
H 0.771 3.145 3.531
H -0.954 2.784 0.287
H 0.099 -3.403 -1.980
H -2.555 -1.054 -2.653
H -1.829 0.437 -2.062
C 2.087 0.294 1.138
C 0.213 1.872 1.892
H 0.660 3.467 0.488
H -0.716 -1.470 -4.083
H 0.947 -1.592 -3.511
N -1.240 -3.277 -0.415
C -1.916 -0.634 -1.875
H 3.554 -1.087 0.393
C -0.003 -1.094 -3.347
H -1.790 1.004 1.946
Cl 2.462 -2.495 -1.654
H -0.547 -3.036 0.282
H -2.420 -0.772 -0.918

CC(=O)N[C@@H]1CNC[C@@H]2OCCC[C@H]21, C10H18N2O2

Rotational constants (GHz): 1.028, 0.495, 0.365

32
C10H18N2O2
C -0.074 0.879 1.668
H -0.790 2.783 2.335
N -1.575 2.310 0.458
H 0.481 -1.216 -4.121
H 0.415 2.857 1.036
C -0.786 0.302 -0.659
H -0.146 -1.807 1.019
H 0.276 0.253 -2.494
H 2.031 -2.281 2.088
H 0.087 -2.890 -3.674
C 1.805 -1.262 1.770
C -0.468 2.316 1.406
C -0.813 -1.467 -2.382
H 1.209 0.721 -0.011
H 2.129 -0.358 3.714
H -0.340 2.306 -1.283
H -1.945 3.242 0.345
H -2.033 1.827 -1.515
H 2.729 -0.823 1.385
H -1.651 -0.273 -0.331
C 1.343 -0.452 2.968
H -0.939 0.353 2.096
O 0.990 0.873 2.601
O -1.567 -2.178 -1.741
N -0.394 -0.250 -1.941
H 0.478 -0.939 3.436
C -0.296 -1.875 -3.740
H -1.131 -1.880 -4.438
C 0.333 0.180 0.374
C -1.188 1.761 -0.831
C 0.737 -1.256 0.681
H 1.095 -1.758 -0.218

CC(=O)N[C@@H]1CNC[C@H]2OCCC[C@@H]12, C10H18N2O2

Rotational constants (GHz): 1.081, 0.500, 0.402

32
C10H18N2O2
H 1.202 -0.826 3.274
H 2.175 1.368 2.719
H -1.006 -3.845 -1.634
H -2.620 -4.014 -0.908
H -1.073 2.977 -1.674
H 0.607 1.616 3.510
H 1.118 -1.780 0.930
H 0.048 -1.868 -1.404
C -1.984 -3.382 -1.520
C 0.704 2.560 -0.762
H -1.940 0.801 -1.793
O -2.902 -1.477 -0.405
H 1.341 2.426 -1.652
C 0.957 0.151 -0.042
H -2.447 -3.291 -2.501
N -0.700 -1.411 -0.912
H 2.483 -0.706 1.195
C 1.392 -0.742 1.121
C 0.791 -0.260 2.437
H -0.283 0.734 -2.438
C 1.090 1.216 2.622
C 1.217 1.621 0.312
C -0.891 0.948 -1.541
H 2.304 1.761 0.409
N -0.696 2.292 -1.036
O 0.601 1.980 1.534
H 0.813 3.585 -0.412
C -0.501 -0.049 -0.454
H 1.577 -0.077 -0.920
H -0.290 -0.406 2.441
H -1.165 0.109 0.394
C -1.921 -2.011 -0.890

CC(=O)N[C@@H]1CNC[C@H]2OCCC[C@H]12, C10H18N2O2

Rotational constants (GHz): 0.947, 0.555, 0.416

32
C10H18N2O2
H -2.031 2.523 1.474
C -2.000 0.494 1.229
H -1.958 0.165 2.277
H 0.858 -2.399 0.105
H 3.993 0.399 1.052
C 1.194 -1.364 0.043
H -2.756 -0.805 -3.709
H 3.062 0.647 -0.436
C 0.804 0.977 0.800
H -1.754 0.627 -3.402
C -1.515 -1.029 -2.004
H 0.836 1.321 -0.244
N -1.360 -0.113 -1.015
C -1.197 -0.482 0.378
H -1.459 0.868 -1.214
H 1.157 -1.085 -1.013
C 0.267 -0.451 0.832
H 0.280 2.934 1.502
H -0.041 1.620 2.651
C -1.779 -0.460 -3.377
H 0.279 -0.765 1.883
H -1.036 -0.855 -4.066
H -3.041 0.498 0.909
O -1.448 -2.231 -1.807
H -1.585 -1.495 0.484
H 3.324 -1.765 -0.053
O 2.107 1.040 1.347
N -1.438 1.829 1.044
H 2.686 -1.606 1.582
C 2.619 -1.208 0.567
C 3.018 0.257 0.589
C -0.086 1.912 1.592